## Deprotonation enthalpies, calculated (isolated molecules, 298.15 K, machine-learned potential, ±2 kJ/mol)

### CSc1nc(S(C)(=O)=O)cs1

ion formed: atom, deprotonation enthalpy (kJ/mol)
- [CH2-]S(=O)(=O)c1csc(SC)n1: C, 1508.1

### CSc1nc(S)cs1

- CSc1nc([S-])cs1: S, 1409.0

### Cc1csc(C(=O)O)n1

- Cc1csc(C(=O)[O-])n1: O, 1408.1

### Cc1csc(CO)n1

- Cc1csc(C[O-])n1: O, 1520.4